# Conformers (calculated, gas phase, atoms numbered as in the SMILES, hydrogens last, ±0.004 eV)

## C[C@@H](CCl)S(C)(=O)=O

| conformer | shape | relative energy (eV) |
| --- | --- | --- |
| 1 | C1-C2-C3-Cl4 53°; C1-C2-S5-C6 -55° | 0.000 |
| 2 | C1-C2-C3-Cl4 -67°; C1-C2-S5-C6 62° | 0.000 |
| 3 | C1-C2-C3-Cl4 -162°; C1-C2-S5-C6 169° | 0.010 |
| 4 | C1-C2-C3-Cl4 -69°; C1-C2-S5-C6 166° | 0.012 |
| 5 | C1-C2-C3-Cl4 -64°; C1-C2-S5-C6 -57° | 0.019 |

## C[C@@H](CF)C(F)(F)F

| conformer | shape | relative energy (eV) |
| --- | --- | --- |
| 1 | C1-C2-C3-F4 -62°; C1-C2-C5-F6 178° | 0.000 |
| 2 | C1-C2-C3-F4 54°; C1-C2-C5-F6 -179° | 0.029 |

## C[C@@H](CF)C1CC1

| conformer | shape | relative energy (eV) |
| --- | --- | --- |
| 1 | C1-C2-C3-F4 -60°; C1-C2-C5-C6 83° | 0.000 |
| 2 | C1-C2-C3-F4 -173°; C1-C2-C5-C6 83° | 0.029 |
| 3 | C1-C2-C3-F4 -62°; C1-C2-C5-C6 -46° | 0.062 |
| 4 | C1-C2-C3-F4 59°; C1-C2-C5-C6 -44° | 0.101 |

## C[C@@H](CF)N[N+](=O)[O-]

| conformer | shape | relative energy (eV) |
| --- | --- | --- |
| 1 | C1-C2-C3-F4 60°; C1-C2-N5-N6 171°; C2-N5-N6-O7 156° | 0.000 |
| 2 | C1-C2-C3-F4 -63°; C1-C2-N5-N6 172°; C2-N5-N6-O7 157° | 0.071 |
| 3 | C1-C2-C3-F4 -175°; C1-C2-N5-N6 -74°; C2-N5-N6-O7 -156° | 0.074 |
| 4 | C1-C2-C3-F4 176°; C1-C2-N5-N6 156°; C2-N5-N6-O7 -33° | 0.106 |
| 5 | C1-C2-C3-F4 -168°; C1-C2-N5-N6 -48°; C2-N5-N6-O7 155° | 0.127 |

## C[C@@H](CF)S(C)(=O)=O

| conformer | shape | relative energy (eV) |
| --- | --- | --- |
| 1 | C1-C2-C3-F4 -171°; C1-C2-S5-C6 171° | 0.000 |
| 2 | C1-C2-C3-F4 55°; C1-C2-S5-C6 -59° | 0.007 |
| 3 | C1-C2-C3-F4 -63°; C1-C2-S5-C6 62° | 0.064 |
| 4 | C1-C2-C3-F4 -59°; C1-C2-S5-C6 -55° | 0.080 |
| 5 | C1-C2-C3-F4 51°; C1-C2-S5-C6 72° | 0.133 |

## C[C@@H](CF)[N+](=O)[O-]

| conformer | shape | relative energy (eV) |
| --- | --- | --- |
| 1 | C1-C2-C3-F4 -177°; C1-C2-N5-O6 -73° | 0.000 |
| 2 | C1-C2-C3-F4 -66°; C1-C2-N5-O6 114° | 0.037 |